# Calculated bonds broken and formed (gas phase, 298.15 K, bond dissociation enthalpies in kJ/mol, ±2 kJ/mol)

FC(F)(F)C1CCCC(Cl)C1 + BrBr → Br + FC(F)(F)C1CCCC(Cl)(Br)C1; broken H-C in FC(F)(F)C1CCCC(Cl)C1 405.1, Br-Br in BrBr 192.5; formed H-Br in Br 364.7, C-Br in FC(F)(F)C1CCCC(Cl)(Br)C1 274.4; ΔH 597.6 - 639.1 = -41.5 kJ/mol